Conformers of O/N=C/C(F)(F)[C@H]1CS[C@@H]1CCC[C@H]1CC[C@@H](Cl)CN1, computed (isolated molecules, atoms numbered as in the SMILES, hydrogens last, from a machine-learned potential, ±0.004 eV)

conformer: shape | energy above the lowest (eV)
1: H21-O1-N2-C3 -179°; N2-C3-C4-F5 129°; C3-C4-C7-C8 69°; S9-C10-C11-C12 61°; C10-C11-C12-C13 63°; C13 on C14 equatorial; Cl18 on C17 axial | 0.000
2: H21-O1-N2-C3 178°; N2-C3-C4-F5 103°; C3-C4-C7-C8 176°; S9-C10-C11-C12 66°; C10-C11-C12-C13 -177°; C13 on C14 equatorial; Cl18 on C17 axial | 0.023
3: H21-O1-N2-C3 -179°; N2-C3-C4-F5 -117°; C3-C4-C7-C8 69°; S9-C10-C11-C12 80°; C10-C11-C12-C13 -64°; C13 on C14 equatorial; Cl18 on C17 axial | 0.063
4: H21-O1-N2-C3 180°; N2-C3-C4-F5 -141°; C3-C4-C7-C8 174°; S9-C10-C11-C12 79°; C10-C11-C12-C13 -66°; C13 on C14 equatorial; Cl18 on C17 axial | 0.069
5: H21-O1-N2-C3 -180°; N2-C3-C4-F5 -125°; C3-C4-C7-C8 -57°; S9-C10-C11-C12 66°; C10-C11-C12-C13 179°; C13 on C14 equatorial; Cl18 on C17 axial | 0.072